## Effects of one substituent, computed (gas phase, 298.15 K, ±2 kJ/mol)

### Addition of methanol to the carbonyl group with CO

{"substituent": "cyano", "molecule": "N#CCC=O", "product": "COC(O)CC#N", "reaction_enthalpy_kj_per_mol": -63}
{"substituent": "dimethylamino", "molecule": "CN(C)CC=O", "product": "COC(O)CN(C)C", "reaction_enthalpy_kj_per_mol": -61}
{"substituent": "4-methylphenyl", "molecule": "Cc1ccc(CC=O)cc1", "product": "COC(O)Cc1ccc(C)cc1", "reaction_enthalpy_kj_per_mol": -56}
{"substituent": "chloromethyl", "molecule": "O=CCCCl", "product": "COC(O)CCCl", "reaction_enthalpy_kj_per_mol": -53}
{"substituent": "aminomethyl", "molecule": "NCCC=O", "product": "COC(O)CCN", "reaction_enthalpy_kj_per_mol": -52}
{"substituent": "H", "molecule": "CC=O", "product": "COC(C)O", "reaction_enthalpy_kj_per_mol": -49}
{"substituent": "methyl", "molecule": "CCC=O", "product": "CCC(O)OC", "reaction_enthalpy_kj_per_mol": -48}
{"substituent": "trimethylsilyl", "molecule": "C[Si](C)(C)CC=O", "product": "COC(O)C[Si](C)(C)C", "reaction_enthalpy_kj_per_mol": -41}

### Bond dissociation enthalpy

{"substituent": "formyl", "molecule": "NC(N)C(=O)OCC=O", "product": "NC(N)C(=O)O[CH]C=O + [H]", "bond_dissociation_enthalpy_kj_per_mol": 372}
{"substituent": "acetyl", "molecule": "CC(=O)COC(=O)C(N)N", "product": "CC(=O)[CH]OC(=O)C(N)N + [H]", "bond_dissociation_enthalpy_kj_per_mol": 381}
{"substituent": "carboxy", "molecule": "NC(N)C(=O)OCC(=O)O", "product": "NC(N)C(=O)O[CH]C(=O)O + [H]", "bond_dissociation_enthalpy_kj_per_mol": 391}
{"substituent": "methylthio", "molecule": "CSCOC(=O)C(N)N", "product": "CS[CH]OC(=O)C(N)N + [H]", "bond_dissociation_enthalpy_kj_per_mol": 398}
{"substituent": "isopropyl", "molecule": "CC(C)COC(=O)C(N)N", "product": "CC(C)[CH]OC(=O)C(N)N + [H]", "bond_dissociation_enthalpy_kj_per_mol": 414}
{"substituent": "H", "molecule": "COC(=O)C(N)N", "product": "[CH2]OC(=O)C(N)N + [H]", "bond_dissociation_enthalpy_kj_per_mol": 417}
{"substituent": "nitro", "molecule": "NC(N)C(=O)OC[N+](=O)[O-]", "product": "NC(N)C(=O)O[CH][N+](=O)[O-] + [H]", "bond_dissociation_enthalpy_kj_per_mol": 418}
{"substituent": "methylsulfonyl", "molecule": "CS(=O)(=O)COC(=O)C(N)N", "product": "CS(=O)(=O)[CH]OC(=O)C(N)N + [H]", "bond_dissociation_enthalpy_kj_per_mol": 418}

{"substituent": "mercapto", "molecule": "NC(=O)CC(=O)C(O)S", "product": "NC(=O)CC(=O)[CH]S + [OH]", "bond_dissociation_enthalpy_kj_per_mol": 328}
{"substituent": "4-pyridyl", "molecule": "NC(=O)CC(=O)C(O)c1ccncc1", "product": "NC(=O)CC(=O)[CH]c1ccncc1 + [OH]", "bond_dissociation_enthalpy_kj_per_mol": 345}
{"substituent": "methoxy", "molecule": "COC(O)C(=O)CC(N)=O", "product": "CO[CH]C(=O)CC(N)=O + [OH]", "bond_dissociation_enthalpy_kj_per_mol": 361}
{"substituent": "formyl", "molecule": "NC(=O)CC(=O)C(O)C=O", "product": "NC(=O)CC(=O)[CH]C=O + [OH]", "bond_dissociation_enthalpy_kj_per_mol": 369}
{"substituent": "H", "molecule": "NC(=O)CC(=O)CO", "product": "[CH2]C(=O)CC(N)=O + [OH]", "bond_dissociation_enthalpy_kj_per_mol": 374}
{"substituent": "hydroxymethyl", "molecule": "NC(=O)CC(=O)C(O)CO", "product": "NC(=O)CC(=O)[CH]CO + [OH]", "bond_dissociation_enthalpy_kj_per_mol": 377}